Effects of one substituent (calculated, isolated molecules, 298.15 K, ±2 kJ/mol)

**Bond dissociation enthalpy**

| substituent | molecule | product | bond dissociation enthalpy (kJ/mol) |
| --- | --- | --- | --- |
| dihydroxyboryl | C#CCCOCOCB(O)O | C#CCCO[CH]OCB(O)O + [H] | 408 |
| acetyl | C#CCCOCOCC(C)=O | C#CCCO[CH]OCC(C)=O + [H] | 406 |
| 2-oxopropyl | C#CCCOCOCCC(C)=O | C#CCCO[CH]OCCC(C)=O + [H] | 411 |
| propargyl | C#CCCOCOCCC#C | C#CCCO[CH]OCCC#C + [H] | 407 |
| H | C#CCCOCOC | C#CCCO[CH]OC + [H] | 407 |
| methylsulfonyl | C#CCCOCOCS(C)(=O)=O | C#CCCO[CH]OCS(C)(=O)=O + [H] | 410 |

| substituent | molecule | product | bond dissociation enthalpy (kJ/mol) |
| --- | --- | --- | --- |
| acetoxy | COC(=O)CNc1cccc(OC(C)=O)c1 | COC(=O)CNc1[c]ccc(OC(C)=O)c1 + [H] | 476 |
| hydroxy | COC(=O)CNc1cccc(O)c1 | COC(=O)CNc1[c]ccc(O)c1 + [H] | 477 |
| fluoro | COC(=O)CNc1cccc(F)c1 | COC(=O)CNc1[c]ccc(F)c1 + [H] | 477 |
| ethynyl | C#Cc1cccc(NCC(=O)OC)c1 | C#Cc1cc[c]c(NCC(=O)OC)c1 + [H] | 474 |
| acetyl | COC(=O)CNc1cccc(C(C)=O)c1 | COC(=O)CNc1[c]ccc(C(C)=O)c1 + [H] | 475 |
| methylthio | COC(=O)CNc1cccc(SC)c1 | COC(=O)CNc1[c]ccc(SC)c1 + [H] | 475 |
| methoxy | COC(=O)CNc1cccc(OC)c1 | COC(=O)CNc1[c]ccc(OC)c1 + [H] | 477 |
| ethyl | CCc1cccc(NCC(=O)OC)c1 | CCc1cc[c]c(NCC(=O)OC)c1 + [H] | 473 |
| carbamoyl | COC(=O)CNc1cccc(C(N)=O)c1 | COC(=O)CNc1[c]ccc(C(N)=O)c1 + [H] | 474 |
| vinyl | C=Cc1cccc(NCC(=O)OC)c1 | C=Cc1cc[c]c(NCC(=O)OC)c1 + [H] | 474 |
| carboxy | COC(=O)CNc1cccc(C(=O)O)c1 | COC(=O)CNc1[c]ccc(C(=O)O)c1 + [H] | 474 |
| phenyl | COC(=O)CNc1cccc(-c2ccccc2)c1 | COC(=O)CNc1[c]ccc(-c2ccccc2)c1 + [H] | 473 |

**Proton affinity**

| substituent | molecule | product | proton affinity (kJ/mol) |
| --- | --- | --- | --- |
| mercapto | CSCNS(=O)(=O)CS | CSCNS(=O)(=[OH+])CS | 818 |
| chloro | CSCNS(=O)(=O)CCl | CSCNS(=O)(=[OH+])CCl | 800 |
| carboxy | CSCNS(=O)(=O)CC(=O)O | CSCNS(=O)(=[OH+])CC(=O)O | 809 |
| methylthio | CSCNS(=O)(=O)CSC | CSCNS(=O)(=[OH+])CSC | 834 |
| hydroxymethyl | CSCNS(=O)(=O)CCO | CSCNS(=O)(=[OH+])CCO | 848 |
| nitro | CSCNS(=O)(=O)C[N+](=O)[O-] | CSCNS(=O)(=[OH+])C[N+](=O)[O-] | 769 |
| ethyl | CCCS(=O)(=O)NCSC | CCCS(=O)(=[OH+])NCSC | 837 |
| isopropyl | CSCNS(=O)(=O)CC(C)C | CSCNS(=O)(=[OH+])CC(C)C | 834 |
| methylsulfonyl | CSCNS(=O)(=O)CS(C)(=O)=O | CSCNS(=O)(=[OH+])CS(C)(=O)=O | 802 |
| cyano | CSCNS(=O)(=O)CC#N | CSCNS(=O)(=[OH+])CC#N | 769 |
| tert-butyl | CSCNS(=O)(=O)CC(C)(C)C | CSCNS(=O)(=[OH+])CC(C)(C)C | 840 |
| acetyl | CSCNS(=O)(=O)CC(C)=O | CSCNS(=O)(=[OH+])CC(C)=O | 836 |